Electron affinities of radicals, computed (isolated molecules, 298.15 K, machine-learned potential, ±2 kJ/mol)

| radical | anion | electron affinity (kJ/mol) |
| --- | --- | --- |
| [NH]c1ccnc(Br)n1 | [NH-]c1ccnc(Br)n1 | 302 |
| [NH]c1ccnc(C=O)n1 | [NH-]c1ccnc(C=O)n1 | 296 |
| [NH]c1ccnc(CO)n1 | [NH-]c1ccnc(CO)n1 | 286 |
| Nc1ccnc(C[O])n1 | Nc1ccnc(C[O-])n1 | 186 |